Conformers, computed (gas phase, atoms numbered as in the SMILES, hydrogens last, ±0.4 kJ/mol)

C#CC/C(CCC=C)=N/O

{"conformer": "1", "shape": "C2-C3-C4-C5 -59°; C3-C4-C5-C6 -101°; C4-C5-C6-C7 64°; C5-C6-C7-C8 -115°; C4-N9-O10-H21 178°", "delta_e_kj_per_mol": 0.0}
{"conformer": "2", "shape": "C2-C3-C4-C5 54°; C3-C4-C5-C6 45°; C4-C5-C6-C7 64°; C5-C6-C7-C8 8°; C4-N9-O10-H21 180°", "delta_e_kj_per_mol": 0.1}
{"conformer": "3", "shape": "C2-C3-C4-C5 -54°; C3-C4-C5-C6 103°; C4-C5-C6-C7 177°; C5-C6-C7-C8 116°; C4-N9-O10-H21 -178°", "delta_e_kj_per_mol": 0.9}
{"conformer": "4", "shape": "C2-C3-C4-C5 62°; C3-C4-C5-C6 96°; C4-C5-C6-C7 180°; C5-C6-C7-C8 119°; C4-N9-O10-H21 -178°", "delta_e_kj_per_mol": 1.9}
{"conformer": "5", "shape": "C2-C3-C4-C5 62°; C3-C4-C5-C6 96°; C4-C5-C6-C7 -177°; C5-C6-C7-C8 -117°; C4-N9-O10-H21 -178°", "delta_e_kj_per_mol": 2.3}

C#CC/C(CSC)=N/O

{"conformer": "1", "shape": "C2-C3-C4-C5 62°; C3-C4-C5-S6 73°; C4-C5-S6-C7 66°; C4-N8-O9-H18 -177°", "delta_e_kj_per_mol": 0.0}
{"conformer": "2", "shape": "C2-C3-C4-C5 58°; C3-C4-C5-S6 65°; C4-C5-S6-C7 -96°; C4-N8-O9-H18 180°", "delta_e_kj_per_mol": 8.9}
{"conformer": "3", "shape": "C2-C3-C4-C5 60°; C3-C4-C5-S6 79°; C4-C5-S6-C7 -168°; C4-N8-O9-H18 -179°", "delta_e_kj_per_mol": 10.1}

C#CC/C(CSC)=N\O

{"conformer": "1", "shape": "C2-C3-C4-C5 26°; C3-C4-C5-S6 68°; C4-C5-S6-C7 70°; C4-N8-O9-H18 177°", "delta_e_kj_per_mol": 0.0}
{"conformer": "2", "shape": "C2-C3-C4-C5 62°; C3-C4-C5-S6 71°; C4-C5-S6-C7 70°; C4-N8-O9-H18 179°", "delta_e_kj_per_mol": 0.8}
{"conformer": "3", "shape": "C2-C3-C4-C5 -105°; C3-C4-C5-S6 59°; C4-C5-S6-C7 61°; C4-N8-O9-H18 179°", "delta_e_kj_per_mol": 3.8}
{"conformer": "4", "shape": "C2-C3-C4-C5 56°; C3-C4-C5-S6 64°; C4-C5-S6-C7 -97°; C4-N8-O9-H18 179°", "delta_e_kj_per_mol": 7.5}
{"conformer": "5", "shape": "C2-C3-C4-C5 23°; C3-C4-C5-S6 68°; C4-C5-S6-C7 -137°; C4-N8-O9-H18 179°", "delta_e_kj_per_mol": 8.0}

C#CC/C(C[Si](C)(C)C)=N/O

{"conformer": "1", "shape": "C2-C3-C4-C5 52°; C3-C4-C5-Si6 -106°; C4-C5-Si6-C7 -118°; C4-N10-O11-H26 179°", "delta_e_kj_per_mol": 0.0}
{"conformer": "2", "shape": "C2-C3-C4-C5 58°; C3-C4-C5-Si6 89°; C4-C5-Si6-C7 -58°; C4-N10-O11-H26 -177°", "delta_e_kj_per_mol": 1.0}

C#CC/C(C[Si](C)(C)C)=N\O

{"conformer": "1", "shape": "C2-C3-C4-C5 10°; C3-C4-C5-Si6 88°; C4-C5-Si6-C7 -162°; C4-N10-O11-H26 178°", "delta_e_kj_per_mol": 0.0}
{"conformer": "2", "shape": "C2-C3-C4-C5 -103°; C3-C4-C5-Si6 71°; C4-C5-Si6-C7 -74°; C4-N10-O11-H26 179°", "delta_e_kj_per_mol": 3.9}
{"conformer": "3", "shape": "C2-C3-C4-C5 59°; C3-C4-C5-Si6 92°; C4-C5-Si6-C7 70°; C4-N10-O11-H26 178°", "delta_e_kj_per_mol": 4.5}
{"conformer": "4", "shape": "C2-C3-C4-C5 61°; C3-C4-C5-Si6 -145°; C4-C5-Si6-C7 49°; C4-N10-O11-H26 179°", "delta_e_kj_per_mol": 7.2}

C#CC/C(Cc1ccc(F)cc1)=N/O

{"conformer": "1", "shape": "C2-C3-C4-C5 56°; C3-C4-C5-C6 71°; C4-C5-C6-C7 78°; C4-N13-O14-H24 -177°", "delta_e_kj_per_mol": 0.0}
{"conformer": "2", "shape": "C2-C3-C4-C5 -56°; C3-C4-C5-C6 -68°; C4-C5-C6-C7 -74°; C4-N13-O14-H24 178°", "delta_e_kj_per_mol": 0.0}
{"conformer": "3", "shape": "C2-C3-C4-C5 57°; C3-C4-C5-C6 72°; C4-C5-C6-C7 70°; C4-N13-O14-H24 -178°", "delta_e_kj_per_mol": 0.0}